# Reaction enthalpies from bond strengths (computed, isolated molecules, 298.15 K, bond dissociation enthalpies in kcal/mol, ±0.5 kcal/mol)

NC(CCO)Cc1ccccc1 + hydrogen, [H][H] → ammonia, N + OCCCCc1ccccc1
Broken: N-C in NC(CCO)Cc1ccccc1 88.5, H-H in hydrogen, [H][H] 104.1
Formed: N-H in ammonia, N 107.2, C-H in OCCCCc1ccccc1 98.3
ΔH = 192.6 - 205.5 = -12.9 kcal/mol

NC(CCl)CC(=O)O + chloromethane, CCl → CC(N)CCl + O=C(O)CCl
Broken: C-C in NC(CCl)CC(=O)O 77.7, C-Cl in chloromethane, CCl 83.6
Formed: C-C in CC(N)CCl 81.1, C-Cl in O=C(O)CCl 75.9
ΔH = 161.3 - 157.0 = 4.3 kcal/mol